Isomers, calculated (gas phase, 298.15 K)

C11H6N4O3 (±3 kJ/mol)

isomer                                   relative enthalpy (kJ/mol)
N#Cc1ccc(/C(=N/c2ccco2)[N+](=O)[O-])nc1  322.2
O=C(Oc1nnco1)c1cccc2ncncc12              0.0

C14H19NO (±1.1 kJ/mol)

isomer                        relative enthalpy (kJ/mol)
C=C(CO/C=C\N(C)C)c1ccc(C)cc1  0.9
C=C(CO/C=C/N(C)C)c1ccc(C)cc1  0.0

C12H13FN4S (±3 kJ/mol)

isomer                                          relative enthalpy (kJ/mol)
F[C@@H]1SCN[C@@H]1NCc1cc2ccccc2nn1              94.0
C[C@@H](c1cc[nH]c1)[C@@](C)(F)Sc1nc(C#N)c[nH]1  0.0

C15H20N4OS (±4 kJ/mol)

isomer                                   relative enthalpy (kJ/mol)
C#Cc1cccn1C(=O)N[C@@]12CCCCN[C@H]1CSCN2  161.5
CNc1cc(N)cc(CCCc2cncnc2CO)c1S            0.0

CH3ClN2 (±0.6 kJ/mol)

isomer    relative enthalpy (kJ/mol)
N/N=C/Cl  24.1
N/N=C\Cl  0.0

C14H23N3O6S (±1.4 kJ/mol)

isomer                                                                  relative enthalpy (kJ/mol)
CCO[C@@]1(C)C[C@]2(NC(C)=O)CC[C@@H]([N+](=O)[O-])O[C@H]2S[C@@H]1/C=N/O  8.1
CCO[C@@]1(C)C[C@@]2(NC(C)=O)CC[C@H]([N+](=O)[O-])O[C@H]2S[C@@H]1/C=N\O  2.2
CCO[C@@]1(C)C[C@]2(NC(C)=O)CC[C@@H]([N+](=O)[O-])O[C@H]2S[C@H]1/C=N/O   0.0

C7H12O3 (±1.9 kJ/mol)

isomer                 relative enthalpy (kJ/mol)
C=C[C@@H](OC)O/C=C/CO  173.9
COC[C@@H](CC=O)C(C)=O  38.6
CCOC(=O)/C=C/CCO       0.0

C6H8F3OP (±2 kJ/mol)

isomer              relative enthalpy (kJ/mol)
CP(C)CC#COC(F)(F)F  54.6
CP(C)C#CCOC(F)(F)F  0.0